**Calculated isomers (gas phase, 298.15 K)**

**C4H9BrFP (±0.3 kcal/mol)**

isomer: enthalpy above the lowest of these (kcal/mol)
CP(C)[C@@H](Br)CF: 0.0
CP(C)[C@@H](F)CBr: 1.1

**C6H9N (±0.17 kcal/mol)**

C=C[C@@H]1N[C@@H]1C=C: 0.0
C=C[C@@H]1N[C@H]1C=C: 0.0

**C11H13N3O2S (±0.7 kcal/mol)**

O=C(C[C@@H]1CSCN1/C=N/O)c1cccnc1: 13.1
CC(C)c1cc(O)ccc1Oc1[nH]nnc1S: 0.0

**C6H7NOS (±0.4 kcal/mol)**

CCc1nc(C=O)cs1: 0.0
C=Cc1nc(OC)cs1: 19.3
Oc1csc(C2CC2)n1: 14.1

**C4H7BrN2O (±0.4 kcal/mol)**

CC(=O)N[C@@H]1C[N@@]1Br: 38.1
CC(=O)N[N@@]1C[C@@H]1Br: 44.3
COC[C@@](N)(Br)C#N: 24.2
CO[C@@](N)(C#N)CBr: 21.6
CC(=O)NCC(=N)Br: 0.0

**C11H17F2N3O2S (±0.8 kcal/mol)**

CSC[C@@](O)(NN)[C@H](COc1cccnc1)C(F)F: 33.4
CN(C)[C@@H]1CC[C@@H](COc2nnoc2C(F)F)CS1: 64.9
N[C@@]1(CCO)CCc2[nH]c(OCCC(F)F)nc2S1: 0.0

**C14H19NO (±0.3 kcal/mol)**

CN(C)[C@@H]1C[C@@H](c2ccccc2)CCC1=O: 0.0
CN(C)[C@@H]1C[C@H](c2ccccc2)CCC1=O: 1.3

**C9H19N5OSi (±0.7 kcal/mol)**

CNCc1nnn(CC(N)=O)c1[Si](C)(C)C: 0.0
CC(=O)N(C)c1cnn([C@@H](N)[Si](C)(C)C)n1: 2.7